## Proton affinities (computed, gas phase, 298.15 K, machine-learned potential, ±0.5 kcal/mol)

### O=C(OCCl)C(O)C1CC1

ion formed: atom; proton affinity (kcal/mol)
OC(C(=[OH+])OCCl)C1CC1: O; 198.4
O=C(OCCl)C([OH2+])C1CC1: O; 192.4
O=C([OH+]CCl)C(O)C1CC1: O; 178.7

### O=S(=O)(O)CCF

O=S(O)(=[OH+])CCF: O; 181.6
O=S(=O)([OH2+])CCF: O; 168.3

### CS(=O)(=O)C1CCN(Br)C(=O)C1

CS(=O)(=O)C1CCN(Br)C(=[OH+])C1: O; 213.9
CS(=O)(=[OH+])C1CCN(Br)C(=O)C1: O; 196.5

### C#CC1NC1C=O

C#CC1[NH2+]C1C=O: N; 210.1
C#CC1NC1C=[OH+]: O; 194.7

### C=CCOC=Cc1ccc(OC)cc1

C=CC[OH+]C=Cc1ccc(OC)cc1: O; 195.0
C=CCOC=Cc1ccc([OH+]C)cc1: O; 193.6

### CC(=O)c1cccc(NCCN)c1

CC(=O)c1cccc([NH2+]CCN)c1: N; 226.1
CC(=O)c1cccc(NCC[NH3+])c1: N; 224.4

### O=C=NCCCl

O=C=[NH+]CCCl: N; 184.6
[OH+]=C=NCCCl: O; 171.6

### OCC1CN(Cc2ccc(C(F)F)cc2)C1

OCC1C[NH+](Cc2ccc(C(F)F)cc2)C1: N; 236.2